Computed electron affinities of radicals (gas phase, 298.15 K, ±0.03 eV)

radical,anion,electron affinity (eV)
[NH]c1ccc2ccc(C(=O)O)cc2n1,[NH-]c1ccc2ccc(C(=O)O)cc2n1,2.623
Nc1ccc2ccc(C([O])=O)cc2n1,Nc1ccc2ccc(C(=O)[O-])cc2n1,3.618
[NH]c1ccc2ccc(C(F)(F)F)cc2n1,[NH-]c1ccc2ccc(C(F)(F)F)cc2n1,2.706
[NH]c1ccc2ccc(C(F)(F)F)nc2c1,[NH-]c1ccc2ccc(C(F)(F)F)nc2c1,2.472
[NH]c1ccc2ccc(C3CC3)cc2n1,[NH-]c1ccc2ccc(C3CC3)cc2n1,2.319